**Computed vibrations (isolated molecules, harmonic)**

CC(=O)Nc1ccc(C(C)(C)C)cn1, C11H16N2O:

Frequencies (harmonic, cm-1): 31, 40, 52, 73, 122, 126, 214, 224, 260, 264, 285, 321, 332, 362, 373, 395, 417, 456, 465, 526, 558, 590, 612, 650, 656, 733, 780, 850, 872, 880, 946, 956, 957, 965, 987, 1000, 1022, 1040, 1048, 1056, 1058, 1146, 1159, 1227, 1247, 1254, 1277, 1314, 1319, 1342, 1397, 1401, 1405, 1421, 1431, 1477, 1488, 1491, 1493, 1496, 1502, 1514, 1515, 1527, 1559, 1628, 1649, 1759, 3029, 3029, 3033, 3056, 3104, 3106, 3109, 3112, 3115, 3117, 3133, 3164, 3167, 3206, 3255, 3626
Zero-point energy: 160.6 kcal/mol
Entropy at 298.15 K (vibrations below 60 cm^-1 counted as 60): 499.1 J/(mol K)
Rotational constants (GHz): 2.071, 0.302, 0.280

C=C(C)CCCC1CC1, C9H16:

Frequencies (harmonic, cm-1): 44, 48, 76, 118, 170, 190, 262, 324, 386, 395, 416, 440, 556, 718, 752, 781, 800, 827, 842, 888, 912, 929, 951, 981, 1008, 1022, 1046, 1063, 1073, 1081, 1100, 1138, 1145, 1202, 1213, 1228, 1258, 1303, 1323, 1327, 1367, 1392, 1415, 1432, 1451, 1472, 1478, 1490, 1493, 1499, 1510, 1519, 1704, 3014, 3018, 3026, 3034, 3050, 3067, 3081, 3086, 3125, 3136, 3139, 3143, 3150, 3224, 3227, 3238
Zero-point energy: 143.4 kcal/mol
Entropy at 298.15 K (vibrations below 60 cm^-1 counted as 60): 422.4 J/(mol K)
Rotational constants (GHz): 2.923, 0.756, 0.737

CC(C)[C@H]1C[C@H]1/C=C\[SiH3], C8H16Si:

Frequencies (harmonic, cm-1): 7, 27, 71, 115, 151, 189, 231, 248, 283, 307, 333, 400, 451, 480, 548, 656, 683, 745, 760, 767, 849, 870, 910, 932, 949, 961, 966, 971, 982, 1000, 1012, 1031, 1060, 1129, 1136, 1160, 1196, 1212, 1242, 1270, 1318, 1349, 1352, 1403, 1417, 1423, 1442, 1494, 1496, 1498, 1510, 1518, 1646, 2234, 2241, 2255, 3026, 3028, 3034, 3098, 3104, 3112, 3115, 3124, 3132, 3134, 3148, 3162, 3229
Zero-point energy: 134.9 kcal/mol
Entropy at 298.15 K (vibrations below 60 cm^-1 counted as 60): 444.4 J/(mol K)
Rotational constants (GHz): 2.657, 0.635, 0.575